**Computed geometry (gas phase, Å, at the energy minimum)**

50
C15H29N3O2S
H 3.63 1.02 2.29
S -5.05 -0.07 1.18
O 3.09 -2.78 0.73
H -0.65 -1.12 -2.82
H -6.16 1.11 -0.58
N 1.43 -1.15 0.74
H 4.76 -0.77 1.08
C 0.84 0.44 -1.03
C 2.75 -1.46 1.19
H -0.69 -1.91 -0.62
H -0.37 0.81 0.66
C -4.81 2.55 0.31
H -4.00 -0.49 -0.95
H 4.41 1.57 0.83
H -2.44 1.26 0.99
C 3.57 0.99 1.20
H -6.65 1.64 1.03
H 3.84 -0.48 -0.37
C -3.60 2.22 -0.55
C -5.79 1.39 0.41
C 2.27 1.69 0.76
C 0.23 -2.01 -1.22
C 4.21 -3.34 1.38
H -0.39 -2.71 -3.03
H -2.94 3.09 -0.61
H 0.81 -1.88 1.08
N -0.40 0.77 -0.34
H 2.74 -1.48 2.29
H -4.50 2.84 1.32
H 5.15 -2.91 1.02
H 1.46 1.36 1.40
C 3.78 -0.44 0.72
C 1.89 1.51 -0.72
C -1.62 0.77 -0.93
C 1.25 -1.00 -0.71
H 2.79 1.29 -1.31
O -1.78 0.56 -2.13
C -2.80 1.03 -0.01
H 2.40 2.75 0.96
C -3.65 -0.24 0.05
H -3.91 1.98 -1.57
H 4.15 -3.20 2.46
N 0.01 -1.87 -2.65
H 2.18 -1.21 -1.24
H 0.61 0.50 -2.09
H 4.21 -4.40 1.16
H 0.64 -3.00 -1.02
H 1.50 2.45 -1.10
H -5.33 3.41 -0.12
H -3.07 -1.08 0.42

Structure: CO[C@H]1CCCC[C@H](NC(=O)[C@H]2CCCSC2)[C@H](CN)N1

50
C15H29N3O2S
C 2.50 -3.11 -4.20
C 1.21 -0.35 -1.81
C -0.56 0.82 -0.53
H 1.21 2.28 2.95
H -4.26 -0.39 1.71
H 2.57 -3.10 -5.29
O -2.57 2.76 3.07
C -3.43 0.27 1.43
H -2.50 1.72 -0.62
H -0.28 -1.27 -0.79
H -3.67 -0.65 -0.47
C -0.17 1.08 0.93
H 1.83 -3.93 -3.92
H 2.56 -0.96 -4.03
H 2.68 1.76 2.51
H -1.00 1.56 3.61
H 2.99 -1.83 -0.41
H -3.87 1.26 1.25
C 1.28 1.53 1.04
N -1.09 2.04 1.53
C -2.83 -0.27 0.13
C -2.92 2.84 4.43
H -0.17 1.64 -1.15
H -3.56 2.01 4.74
C -1.72 1.66 2.77
C 3.88 -3.38 -3.62
C 1.92 -1.79 -3.72
O 1.76 0.68 -2.15
H 1.92 0.84 0.50
H -2.21 0.46 -1.80
C -2.07 0.72 -0.76
H -2.22 -1.15 0.35
H -3.48 3.76 4.55
S 3.86 -3.50 -1.81
C -2.50 0.36 2.64
H 1.38 2.50 0.54
N 1.70 1.54 2.44
H 4.58 -2.60 -3.91
H 1.09 -2.50 -1.86
H 4.28 -4.33 -3.97
H 0.95 -1.62 -4.18
H -0.25 0.13 1.47
C 1.77 -1.71 -2.20
C 3.11 -1.89 -1.49
N 0.11 -0.38 -1.02
H -1.80 -0.48 2.65
H 3.79 -1.09 -1.80
H -0.68 2.96 1.62
H -2.04 2.86 5.07
H -3.08 0.26 3.56

Structure: CO[C@H]1CCCC[C@H](NC(=O)[C@H]2CCCSC2)[C@@H](CN)N1

50
C15H29N3O2S
C 5.48 1.40 0.44
C -4.19 -3.74 -0.13
H 6.28 1.34 -0.29
H 1.41 -2.86 1.08
H -5.15 -1.32 -0.66
N 0.64 -2.20 1.04
C -4.23 -0.83 -1.00
H 1.03 -0.23 0.85
H 4.06 0.50 -0.90
H -1.63 -1.19 0.50
H -1.54 1.23 1.12
H -1.04 2.35 -0.13
H -5.10 -3.24 0.23
C 2.97 2.74 1.51
C -0.50 0.34 -0.51
N -1.90 -1.36 -1.56
H 6.63 2.64 1.80
C -1.03 -1.10 -0.40
H -0.05 -2.54 1.70
C 1.65 1.46 -0.14
O 1.44 2.30 -1.01
H -1.41 -1.96 -2.21
H 2.11 2.78 2.17
H 2.94 3.61 0.86
N 0.78 0.48 0.18
O -3.09 -2.86 -0.22
H -4.41 -4.19 -1.11
C 5.67 2.66 1.28
C 2.94 1.46 0.66
H -4.78 0.75 0.30
H 4.07 2.25 -0.97
H -3.92 -4.53 0.57
C 4.14 1.40 -0.29
H 5.65 3.55 0.65
H -3.51 -2.45 -2.18
H -0.40 -3.13 -0.58
H -0.32 0.55 -1.57
H -3.34 2.33 -0.33
C -3.85 0.27 -0.00
S 4.42 2.82 2.58
C -3.20 -1.91 -1.28
H 5.55 0.53 1.09
H -2.83 1.27 -1.63
H 2.96 0.60 1.33
H 0.85 -1.96 -1.02
C -2.90 1.35 -0.55
H -3.45 -0.18 0.91
C -1.48 1.37 0.04
C 0.05 -2.17 -0.30
H -4.47 -0.36 -1.95

Structure: CO[C@H]1CCCC[C@@H](NC(=O)[C@H]2CCCSC2)[C@H](CN)N1

32
C10H20O2
C -0.62 1.64 -0.56
H 0.25 3.88 -1.59
C 0.49 2.99 -2.17
H 1.59 -0.67 -1.16
O -0.44 1.96 -1.94
H 1.48 1.43 -0.20
C 0.68 -1.63 0.53
O 1.87 -1.60 1.31
H 0.44 3.23 -3.23
H -0.70 2.58 0.01
H -1.99 -1.78 0.04
H -2.72 1.64 -0.73
H 0.62 -2.61 0.04
H 1.51 2.69 -1.93
C -0.45 -1.51 1.54
H -1.98 0.18 -1.31
H -3.38 0.22 0.91
H -0.19 -0.72 2.26
C -1.85 -1.26 0.99
H -2.55 -1.72 1.68
C 0.69 -0.56 -0.55
C 0.57 0.87 -0.00
H -1.93 0.79 1.67
C 3.01 -2.10 0.65
H -0.45 -2.44 2.12
H 2.83 -3.13 0.29
H 3.82 -2.11 1.36
H -0.14 -0.76 -1.24
C -1.95 0.91 -0.50
H 0.48 0.84 1.08
H 3.30 -1.49 -0.21
C -2.30 0.21 0.82

Structure: CO[C@H]1CCCC[C@H](OC)CC1

32
C10H20O2
H -1.02 -1.73 0.49
H -1.98 0.18 1.65
H -0.15 1.59 -3.96
H -0.29 2.59 -2.50
H 0.19 -2.14 -1.32
C -0.51 0.45 3.71
H -1.35 1.95 0.29
H -0.06 1.16 4.40
H 2.63 -1.42 -0.31
H 1.20 -2.57 1.14
C -0.75 1.05 0.14
H 1.22 2.58 -3.41
C -1.16 0.37 -1.17
H -0.77 -1.77 2.20
C 0.00 -0.13 -2.04
C 0.39 1.96 -3.08
C -0.91 0.20 1.39
C 1.04 -1.49 1.09
O 0.93 0.91 -2.32
H 1.53 -1.55 -2.28
C -0.46 -1.25 1.29
H 1.82 0.10 -0.15
H -0.08 -0.54 3.91
H -1.74 1.07 -1.78
C 1.65 -0.97 -0.21
O -0.22 0.91 2.41
H -0.43 -0.47 -2.99
C 0.84 -1.28 -1.48
H -1.83 -0.47 -0.99
H 0.28 1.39 0.07
H 1.58 -1.05 1.93
H -1.59 0.40 3.89

Structure: CO[C@H]1CCCC[C@@H](OC)CC1

26
C7H15BO3
H 2.47 2.00 1.99
H -1.86 -1.38 -0.20
H 0.01 -3.32 0.85
H 2.47 0.55 0.97
H 1.12 -0.80 -0.19
H 0.00 -0.67 -2.51
B 0.25 -1.57 1.68
H -1.71 -1.05 -2.64
H -0.62 -2.41 -0.89
H -2.27 0.95 -1.29
H 0.51 -0.01 2.74
C 1.99 1.52 1.14
H 2.11 2.14 0.26
C -0.25 1.49 -0.80
C 0.14 -0.75 0.31
C -0.21 0.73 0.51
H -1.20 0.78 0.96
H 0.73 1.46 -1.28
O 0.17 -2.94 1.71
H -1.31 1.42 -2.68
C -1.28 0.87 -1.74
O 0.44 -0.96 2.87
H -0.48 2.54 -0.60
C -0.96 -0.60 -1.99
C -0.87 -1.37 -0.67
O 0.62 1.37 1.49

Structure: CO[C@H]1CCCC[C@@H]1B(O)O